# Enthalpies of isomers (calculated, gas phase, 298.15 K, ±1.4 kJ/mol)

## C5H8BClO4

{"isomer": "O=C1OC[C@H](B(O)O)[C@H]1CCl", "relative_enthalpy_kj_per_mol": 0.0}
{"isomer": "O=C(/C=C(\\O)CCl)CB(O)O", "relative_enthalpy_kj_per_mol": 23.9}
{"isomer": "C=C[C@H](Cl)OC(=O)CB(O)O", "relative_enthalpy_kj_per_mol": 48.6}

## C15H22N4O4S

{"isomer": "CC(=O)N[C@H]1NC[C@@H](S(C)(=O)=O)CC[C@H]1NC(=O)c1ccncc1", "relative_enthalpy_kj_per_mol": 0.0}
{"isomer": "CC(=O)N[C@H]1NC[C@H](S(C)(=O)=O)CC[C@@H]1NC(=O)c1ccncc1", "relative_enthalpy_kj_per_mol": 3.8}
{"isomer": "CC(=O)N[C@H]1NC[C@@H](S(C)(=O)=O)CC[C@@H]1NC(=O)c1ccncc1", "relative_enthalpy_kj_per_mol": 6.6}
{"isomer": "CC(=O)N[C@H]1NC[C@H](S(C)(=O)=O)CC[C@H]1NC(=O)c1ccncc1", "relative_enthalpy_kj_per_mol": 8.7}

## C4H9B

{"isomer": "CBC1CC1", "relative_enthalpy_kj_per_mol": 0.0}
{"isomer": "BCC(=C)C", "relative_enthalpy_kj_per_mol": 20.9}
{"isomer": "BCC1CC1", "relative_enthalpy_kj_per_mol": 70.3}